# Reaction enthalpies from bond strengths (calculated, gas phase, 298.15 K, bond dissociation enthalpies in kJ/mol, machine-learned potential, ±2 kJ/mol)

CN(C)C(N)C(=O)NCCO + hydrogen chloride, Cl → NC(Cl)C(=O)NCCO + dimethylamine, CNC: ΔH 24.7 kJ/mol
  broken: C-N in CN(C)C(N)C(=O)NCCO 293.2, Cl-H in hydrogen chloride, Cl 431.1
  formed: C-Cl in NC(Cl)C(=O)NCCO 307.0, N-H in dimethylamine, CNC 392.6